## Geometry (calculated, gas phase, Å, at the energy minimum)

### NCC[C@@](N)(O)OC(F)(F)F, C4H9F3N2O2

Rotational constants (GHz): 1.844, 0.730, 0.673

20
NCC[C@@](N)(O)OC(F)(F)F
O 0.984 -1.196 1.230
H -2.159 0.446 -1.769
H -0.171 2.254 -0.614
F 1.455 -2.540 -0.482
H -1.575 0.324 0.565
H 1.442 0.307 -0.994
F -0.531 -2.583 0.327
H 0.029 -0.714 -1.216
F 1.122 -3.335 1.485
N 0.997 1.101 1.435
C -0.412 1.383 -1.221
O -0.984 -0.021 1.266
N -1.848 1.102 -1.064
C 0.392 0.189 -0.727
H 1.997 0.980 1.354
H 0.749 1.097 2.416
H -0.137 1.603 -2.254
C 0.302 0.036 0.789
C 0.746 -2.374 0.651
H -2.396 1.943 -1.176

### Nc1ccc([C@@](N)(O)CCC(=O)O)cc1, C10H14N2O3

Rotational constants (GHz): 1.110, 0.344, 0.293

29
Nc1ccc([C@@](N)(O)CCC(=O)O)cc1
C 2.672 -1.378 0.101
O 1.014 2.175 1.191
C 0.571 -2.470 0.481
H 0.647 3.062 1.195
C -0.352 1.864 -0.757
C 0.689 -0.050 0.512
C -1.467 1.101 -1.452
C -0.041 -1.231 0.626
H -1.468 1.324 -2.521
H -1.100 -1.181 0.836
O -3.132 2.534 -0.445
H -4.586 0.858 -0.873
H -0.015 -3.375 0.584
H -1.341 0.024 -1.356
N -1.167 1.200 1.430
O -3.740 0.516 -1.188
C 2.055 -0.144 0.243
H 1.966 -4.557 -0.135
C -2.833 1.482 -0.953
H 3.737 -1.429 -0.089
H -1.674 2.076 1.453
H -0.659 2.907 -0.642
C 0.023 1.308 0.624
H 2.642 0.759 0.165
C 1.937 -2.560 0.218
H -0.917 0.935 2.373
N 2.571 -3.802 0.143
H 3.420 -3.800 -0.397
H 0.549 1.849 -1.367

### Nc1ccc([C@@](N)(O)CCCl)cc1, C9H13ClN2O

Rotational constants (GHz): 1.021, 0.385, 0.331

26
Nc1ccc([C@@](N)(O)CCCl)cc1
H -0.212 1.420 -1.539
C -0.618 1.173 1.987
C 0.107 -1.926 -1.986
H -0.422 1.914 2.764
H -0.159 -3.831 -2.631
C 0.451 0.063 -0.018
H 1.920 1.545 2.536
N 1.749 0.799 1.875
C -0.156 -0.586 -2.273
H 2.575 0.681 1.302
C 0.600 1.121 1.062
H -0.491 -0.307 -3.264
C 0.705 -1.280 0.266
C -1.895 1.534 1.262
Cl -3.259 1.607 2.417
H -2.159 0.790 0.517
H 1.423 2.439 -0.116
H -1.826 2.510 0.793
H 1.040 -1.556 1.256
O 0.674 2.428 0.485
N 0.004 -2.901 -2.978
H -0.723 0.201 2.466
C 0.539 -2.260 -0.701
H 0.751 -3.294 -0.462
C 0.011 0.390 -1.299
H -0.632 -2.671 -3.723

### Nc1ccc([C@@](N)(O)CCl)cc1, C8H11ClN2O

Rotational constants (GHz): 2.186, 0.383, 0.370

23
Nc1ccc([C@@](N)(O)CCl)cc1
H -0.071 -1.276 2.408
H 2.955 -1.868 0.552
O 1.943 0.294 1.747
C -1.324 1.814 -0.172
H -2.916 1.582 -3.014
C 0.272 0.019 0.098
C 0.659 -1.744 1.756
C -0.213 -0.556 -1.076
H 2.496 -0.179 2.378
C -0.301 1.209 0.544
Cl 1.836 -2.587 2.819
N -2.876 1.818 -2.036
H -2.971 2.810 -1.895
C -1.238 0.045 -1.792
H 0.196 -2.499 1.131
H 2.786 -0.630 -0.510
H 0.069 1.669 1.447
C -1.806 1.241 -1.350
N 2.283 -1.332 0.017
H -1.602 -0.415 -2.702
H -1.756 2.741 0.185
C 1.349 -0.682 0.901
H 0.229 -1.474 -1.435

### Nc1ccc([C@@](N)(O)CO)cc1, C8H12N2O2

Rotational constants (GHz): 1.905, 0.552, 0.534

24
Nc1ccc([C@@](N)(O)CO)cc1
C -0.479 -2.114 -0.270
H -0.396 1.704 -1.856
H 0.666 -4.342 -0.889
N 1.227 -3.567 -1.200
H -2.203 1.498 -0.462
C 0.843 -2.334 -0.669
H -1.896 -0.723 0.521
O -0.667 2.524 -1.432
C -0.873 -0.872 0.201
O 0.663 2.437 0.954
H -0.601 0.884 2.674
N -1.163 1.396 2.006
C 0.033 0.188 0.292
C 1.750 -1.280 -0.581
C 1.347 -0.036 -0.106
C -0.435 1.550 0.777
C -1.376 2.178 -0.253
H 2.777 -1.433 -0.885
H -1.345 2.311 2.400
H 2.069 0.763 -0.024
H 2.209 -3.768 -1.111
H 0.820 2.847 0.095
H -1.772 3.109 0.150
H -1.197 -2.921 -0.332

### Nc1ccc([C@@](N)(O)COC(F)(F)F)cc1, C9H11F3N2O2

Rotational constants (GHz): 1.246, 0.223, 0.217

27
Nc1ccc([C@@](N)(O)COC(F)(F)F)cc1
C -0.720 -1.086 -1.302
H 0.037 -1.335 -2.030
H 2.813 -0.921 -0.511
C -1.327 -0.327 0.888
H -3.427 -0.230 1.307
C 1.124 -0.430 0.306
H 1.197 -1.795 1.790
C 1.451 1.050 0.154
H -5.038 -0.552 -0.464
O 1.892 -1.168 -0.638
F 4.628 2.391 0.697
C -2.670 -0.465 0.569
H 1.258 1.369 -0.868
H -1.041 0.013 1.874
F 2.761 3.160 1.446
C 3.326 2.436 0.475
C -2.063 -1.232 -1.623
H 0.878 1.641 0.865
H -2.345 -1.599 -2.602
C -0.335 -0.636 -0.041
N -4.402 -1.123 -0.995
N 1.367 -0.805 1.677
H -4.616 -1.095 -1.978
C -3.055 -0.921 -0.693
F 3.115 3.095 -0.668
H 2.329 -0.616 1.928
O 2.862 1.182 0.437